## Conformers (computed, gas phase, atoms numbered as in the SMILES, hydrogens last, machine-learned potential, ±0.4 kJ/mol)

### N#CCC[SiH2]CC#N

conformer: shape | relative energy (kJ/mol)
1: C2-C3-C4-Si5 -51°; C3-C4-Si5-C6 -39°; C4-Si5-C6-C7 -47° | 0.00
2: C2-C3-C4-Si5 54°; C3-C4-Si5-C6 -83°; C4-Si5-C6-C7 -53° | 0.32
3: C2-C3-C4-Si5 -177°; C3-C4-Si5-C6 -72°; C4-Si5-C6-C7 59° | 3.43
4: C2-C3-C4-Si5 62°; C3-C4-Si5-C6 171°; C4-Si5-C6-C7 -52° | 4.18
5: C2-C3-C4-Si5 176°; C3-C4-Si5-C6 54°; C4-Si5-C6-C7 46° | 5.52

### N#CCC[SiH2]CN

1: C2-C3-C4-Si5 -58°; C3-C4-Si5-C6 -36°; C4-Si5-C6-N7 -52°; Si5-C6-N7-H16 -65° | 0.00
2: C2-C3-C4-Si5 -69°; C3-C4-Si5-C6 64°; C4-Si5-C6-N7 51°; Si5-C6-N7-H16 -83° | 0.15
3: C2-C3-C4-Si5 75°; C3-C4-Si5-C6 -39°; C4-Si5-C6-N7 72°; Si5-C6-N7-H16 -165° | 1.94
4: C2-C3-C4-Si5 -179°; C3-C4-Si5-C6 -45°; C4-Si5-C6-N7 -50°; Si5-C6-N7-H16 -64° | 2.03
5: C2-C3-C4-Si5 -180°; C3-C4-Si5-C6 178°; C4-Si5-C6-N7 -62°; Si5-C6-N7-H16 -67° | 4.13

### N#CCC[SiH2]c1ccc(C(F)(F)F)cc1

1: C2-C3-C4-Si5 -57°; C3-C4-Si5-C6 -43°; C4-Si5-C6-C7 -86°; C8-C9-C10-F11 -150° | 0.00
2: C2-C3-C4-Si5 179°; C3-C4-Si5-C6 -57°; C4-Si5-C6-C7 107°; C8-C9-C10-F11 89° | 2.73
3: C2-C3-C4-Si5 -179°; C3-C4-Si5-C6 -59°; C4-Si5-C6-C7 109°; C8-C9-C10-F11 151° | 2.83
4: C2-C3-C4-Si5 -60°; C3-C4-Si5-C6 105°; C4-Si5-C6-C7 104°; C8-C9-C10-F11 -53° | 4.50
5: C2-C3-C4-Si5 179°; C3-C4-Si5-C6 180°; C4-Si5-C6-C7 -97°; C8-C9-C10-F11 3° | 4.77

### N#CC[SiH2]Br

conformer: shape; relative energy (kJ/mol)
1: C2-C3-Si4-Br5 180°; 0.00
2: C2-C3-Si4-Br5 64°; 2.43

### N#CC[SiH2]C1CCC1

conformer: shape | relative energy (kJ/mol)
1: C2-C3-Si4-C5 58°; C3-Si4-C5-C6 169° | 0.00
2: C2-C3-Si4-C5 56°; C3-Si4-C5-C6 34° | 0.18
3: C2-C3-Si4-C5 -68°; C3-Si4-C5-C6 53° | 0.26
4: C2-C3-Si4-C5 -179°; C3-Si4-C5-C6 170° | 2.38
5: C2-C3-Si4-C5 -180°; C3-Si4-C5-C6 -53° | 3.44

### N#CC[SiH2]Cc1ccc(N)cc1

1: C2-C3-Si4-C5 -54°; C3-Si4-C5-C6 -53°; Si4-C5-C6-C7 97°; C8-C9-N10-H21 27° | 0.00
2: C2-C3-Si4-C5 -180°; C3-Si4-C5-C6 53°; Si4-C5-C6-C7 -99°; C8-C9-N10-H21 156° | 6.49
3: C2-C3-Si4-C5 -178°; C3-Si4-C5-C6 -52°; Si4-C5-C6-C7 99°; C8-C9-N10-H21 156° | 6.60
4: C2-C3-Si4-C5 56°; C3-Si4-C5-C6 180°; Si4-C5-C6-C7 89°; C8-C9-N10-H21 156° | 7.49
5: C2-C3-Si4-C5 76°; C3-Si4-C5-C6 -49°; Si4-C5-C6-C7 99°; C8-C9-N10-H21 -29° | 7.54